Calculated torsional profiles (gas phase, the rest relaxed at each angle, atoms numbered as in the SMILES, hydrogens last, machine-learned potential, ±0.4 kJ/mol):

**C=C=Cc1ccco1**

{"c2_c3_c4_c5_angle_degrees": -120, "energy_kj_per_mol": 15.8}
{"c2_c3_c4_c5_angle_degrees": -60, "energy_kj_per_mol": 11.9}
{"c2_c3_c4_c5_angle_degrees": 0, "energy_kj_per_mol": 1.3}
{"c2_c3_c4_c5_angle_degrees": 60, "energy_kj_per_mol": 11.9}
{"c2_c3_c4_c5_angle_degrees": 120, "energy_kj_per_mol": 15.8}
{"c2_c3_c4_c5_angle_degrees": 180, "energy_kj_per_mol": 0.0}

**C=C/C=N/SC**

{"c1_c2_c3_n4_angle_degrees": -120, "energy_kj_per_mol": 25.0}
{"c1_c2_c3_n4_angle_degrees": -60, "energy_kj_per_mol": 22.8}
{"c1_c2_c3_n4_angle_degrees": 0, "energy_kj_per_mol": 12.2}
{"c1_c2_c3_n4_angle_degrees": 60, "energy_kj_per_mol": 22.8}
{"c1_c2_c3_n4_angle_degrees": 120, "energy_kj_per_mol": 25.0}
{"c1_c2_c3_n4_angle_degrees": 180, "energy_kj_per_mol": 0.0}

**CSCC(F)(F)F**

{"s2_c3_c4_f5_angle_degrees": -120, "energy_kj_per_mol": 14.7}
{"s2_c3_c4_f5_angle_degrees": -60, "energy_kj_per_mol": 0.0}
{"s2_c3_c4_f5_angle_degrees": 0, "energy_kj_per_mol": 14.7}
{"s2_c3_c4_f5_angle_degrees": 60, "energy_kj_per_mol": 0.0}
{"s2_c3_c4_f5_angle_degrees": 120, "energy_kj_per_mol": 14.7}
{"s2_c3_c4_f5_angle_degrees": 180, "energy_kj_per_mol": 0.0}

**O=C=CCCl**

{"c2_c3_c4_cl5_angle_degrees": -120, "energy_kj_per_mol": 1.2}
{"c2_c3_c4_cl5_angle_degrees": -60, "energy_kj_per_mol": 6.9}
{"c2_c3_c4_cl5_angle_degrees": 0, "energy_kj_per_mol": 7.7}
{"c2_c3_c4_cl5_angle_degrees": 60, "energy_kj_per_mol": 6.9}
{"c2_c3_c4_cl5_angle_degrees": 120, "energy_kj_per_mol": 1.2}
{"c2_c3_c4_cl5_angle_degrees": 180, "energy_kj_per_mol": 16.9}

**C#CCCN=C**

{"c3_c4_n5_c6_angle_degrees": -120, "energy_kj_per_mol": 0.0}
{"c3_c4_n5_c6_angle_degrees": -60, "energy_kj_per_mol": 12.4}
{"c3_c4_n5_c6_angle_degrees": 0, "energy_kj_per_mol": 8.3}
{"c3_c4_n5_c6_angle_degrees": 60, "energy_kj_per_mol": 12.4}
{"c3_c4_n5_c6_angle_degrees": 120, "energy_kj_per_mol": 0.0}
{"c3_c4_n5_c6_angle_degrees": 180, "energy_kj_per_mol": 6.8}